# Conformers, computed (isolated molecules, atoms numbered as in the SMILES, hydrogens last, machine-learned potential, ±0.4 kJ/mol)

## COc1ccc(CC(=O)O/N=C/S(C)(=O)=O)cc1

conformer: shape | relative energy (kJ/mol)
1: C1-O2-C3-C4 -179°; C5-C6-C7-C8 72°; C6-C7-C8-O9 -94°; C7-C8-O10-N11 -174°; C8-O10-N11-C12 -179° | 0.00
2: C1-O2-C3-C4 -1°; C5-C6-C7-C8 106°; C6-C7-C8-O9 96°; C7-C8-O10-N11 176°; C8-O10-N11-C12 -178° | 0.03
3: C1-O2-C3-C4 -179°; C5-C6-C7-C8 103°; C6-C7-C8-O9 97°; C7-C8-O10-N11 175°; C8-O10-N11-C12 -179° | 0.12
4: C1-O2-C3-C4 -179°; C5-C6-C7-C8 104°; C6-C7-C8-O9 90°; C7-C8-O10-N11 173°; C8-O10-N11-C12 176° | 0.28
5: C1-O2-C3-C4 -1°; C5-C6-C7-C8 75°; C6-C7-C8-O9 -28°; C7-C8-O10-N11 177°; C8-O10-N11-C12 -179° | 2.93

## COC(=O)N(C(C)=O)c1c[nH]nn1

1: C1-O2-C3-O4 4°; O2-C3-N5-C6 -173°; C3-N5-C6-C7 1°; C3-N5-C9-C10 -109° | 0.00
2: C1-O2-C3-O4 2°; O2-C3-N5-C6 6°; C3-N5-C6-C7 -165°; C3-N5-C9-C10 56° | 13.84